Bonds broken and formed (calculated, isolated molecules, 298.15 K, bond dissociation enthalpies in kcal/mol, machine-learned potential, ±0.6 kcal/mol)

CS(=O)(=O)c1cccc(CCC(N)=O)c1 + Cl → CS(=O)(=O)c1cccc(CCC(N)=O)c1Cl + [H][H]
Broken: C-H in CS(=O)(=O)c1cccc(CCC(N)=O)c1 113.9, Cl-H in Cl 103.0
Formed: C-Cl in CS(=O)(=O)c1cccc(CCC(N)=O)c1Cl 94.7, H-H in [H][H] 104.1
ΔH = 216.9 - 198.8 = 18.1 kcal/mol

CS(=O)(=O)c1cccc(CCCN)c1 + Cl → CS(=O)(=O)c1cccc(Cl)c1 + CCCN
Broken: C-C in CS(=O)(=O)c1cccc(CCCN)c1 105.1, Cl-H in Cl 103.0
Formed: C-Cl in CS(=O)(=O)c1cccc(Cl)c1 96.4, C-H in CCCN 101.4
ΔH = 208.1 - 197.8 = 10.3 kcal/mol